## Heats of reaction, computed (gas phase, 298.15 K, ±0.6 kcal/mol)

reaction	type	ΔH (kcal/mol)	Gibbs energy of reaction (kcal/mol)
C=CCC(=O)CO + C#N = C=CCC(O)(C#N)CO	addition of hydrogen cyanide to the carbonyl group	-11.8	-0.4
C=CCC(=O)CO + Cl = O=C(CO)CCCCl	addition of hydrogen chloride to the C=C bond	-16.4	-5.6
NC(=O)COCF + C = CCOCF + NC=O	exchange of groups with methane	7.2	5.0
NC(=O)COCF + ClCl = NC(=O)C(Cl)OCF + Cl	chlorination of a saturated carbon	-28.4	-27.6
CN(C)CN(C)C=O + ClCl = CN(C)C(Cl)N(C)C=O + Cl	chlorination of a saturated carbon	-30.4	-29.6
CN(C)CN(C)C=O + O = CNCN(C)C + O=CO	hydrolysis of the C(=O)-N bond	9.6	8.9
NNC1CCSC1 + OO = NNC1CCS(=O)C1 + O	oxidation of the sulfur atom with hydrogen peroxide	-50.7	-49.7
NNC1CCSC1 + ClCl = NNC1CSCC1Cl + Cl	chlorination of a saturated carbon	-30.8	-30.6
Nc1cc[nH]c1 + O[N+](=O)[O-] = Nc1c[nH]cc1[N+](=O)[O-] + O	nitration of the aromatic ring with nitric acid	-33.9	-31.9
Nc1cc[nH]c1 + O[N+](=O)[O-] = Nc1cc[nH]c1[N+](=O)[O-] + O	nitration of the aromatic ring with nitric acid	-37.9	-35.7
CCNC(=O)OCCO = C=COC(=O)NCC + O	loss of water	9.3	-2.5
CCNC(=O)OCCO + C = CCNC(=O)OC + CCO	exchange of groups with methane	6.7	3.7
N#CCC(=S)CBr + O = NC(=O)CC(=S)CBr	addition of water to the C≡N bond	-20.2	-9.0
N#CCC(=S)CBr + ClCl = N#CCC(=S)C(Cl)Br + Cl	chlorination of a saturated carbon	-23.1	-22.4
O=C(O)CC(=O)C(F)F + [H][H] = O=C(O)CC(O)C(F)F	hydrogenation of the C=O bond	-24.7	-15.4
O=C(O)CC(=O)C(F)F = CC(=O)C(F)F + O=C=O	loss of carbon dioxide	-10.8	-22.0
CCc1ncc[nH]1 + ClCl = ClCCc1ncc[nH]1 + Cl	chlorination of a saturated carbon	-29.8	-28.9
CCc1ncc[nH]1 + O[N+](=O)[O-] = CCc1nc([N+](=O)[O-])c[nH]1 + O	nitration of the aromatic ring with nitric acid	-28.9	-27.6
NCCC(O)=CS + ClCl = NC(Cl)CC(O)=CS + Cl	chlorination of a saturated carbon	-34.1	-33.6
NCCC(O)=CS + C = CCCN + OC=CS	exchange of groups with methane	9.9	7.2
Oc1ccc(O)s1 + ClCl = Oc1cc(Cl)c(O)s1 + Cl	chlorination of the aromatic ring	-29.0	-28.7
Oc1ccc(O)s1 + O[N+](=O)[O-] = O=[N+]([O-])c1cc(O)sc1O + O	nitration of the aromatic ring with nitric acid	-36.6	-34.4
O=C(CCO)CB(O)O + ClCl = O=C(CCO)C(Cl)B(O)O + Cl	chlorination of a saturated carbon	-22.1	-21.2
O=C(CCO)CB(O)O + [H][H] = OCCC(O)CB(O)O	hydrogenation of the C=O bond	-11.0	-2.3